Heats of reaction (calculated, gas phase, 298.15 K, from a machine-learned potential, ±4 kJ/mol):

reaction	heat of reaction (kJ/mol)	ΔG (kJ/mol)
CCOc1ccc(OCC2(Br)CCC(NC(C)=O)CN2)cc1 + ClCl → CC(=O)NC1CCC(Br)(COc2ccc(OC(C)Cl)cc2)NC1 + Cl	-140	-137
CCOc1ccc(OCC2(Br)CCC(NC(C)=O)CN2)cc1 + N → CCOc1ccc(OCC2(N)CCC(NC(C)=O)CN2)cc1 + Br	35	35
CCOc1ccc(OCC2(Br)CCC(NC(C)=O)CN2)cc1 + Cl → CCOc1ccc(OCC2(Cl)CCC(NC(C)=O)CN2)cc1 + Br	21	18
CCOc1ccc(OCC2(Br)CCC(NC(C)=O)CN2)cc1 + ClCl → CCOc1ccc(OCC2(Br)CCC(NC(C)=O)CN2)c(Cl)c1 + Cl	-111	-110
CCOc1ccc(OCC2(Br)CCC(NC(C)=O)CN2)cc1 → CCOc1ccc(OC=C2CCC(NC(C)=O)CN2)cc1 + Br	82	31
CCOc1ccc(OCC2(Br)CCC(NC(C)=O)CN2)cc1 → CCOc1ccc(OCC2=CCC(NC(C)=O)CN2)cc1 + Br	67	21
CCOc1ccc(OCC2(Br)CCC(NC(C)=O)CN2)cc1 + C → CC(=O)NC1CCC(C)(Br)NC1 + CCOc1ccc(OC)cc1	16	-1
CCOc1ccc(OCC2(Br)CCC(NC(C)=O)CN2)cc1 + ClCl → CCOc1ccc(OC(Cl)C2(Br)CCC(NC(C)=O)CN2)cc1 + Cl	-110	-105
CC(C)(C)C(O)C(=O)CCc1ccccc1 → CC(C)(C)C(=O)C(=O)CCc1ccccc1 + [H][H]	79	41
CC(C)(C)C(O)C(=O)CCc1ccccc1 + ClCl → CC(C)(C)C(O)C(=O)CC(Cl)c1ccccc1 + Cl	-122	-119
CC(C)(C)C(O)C(=O)CCc1ccccc1 + CO → COC(O)(CCc1ccccc1)C(O)C(C)(C)C	-26	33
CC(C)(C)C(O)C(=O)CCc1ccccc1 + O[N+](=O)[O-] → CC(C)(C)C(O)C(=O)CCc1ccc([N+](=O)[O-])cc1 + O	-128	-121
CC(C)(C)C(O)C(=O)CCc1ccccc1 + C#N → CC(C)(C)C(O)C(O)(C#N)CCc1ccccc1	-33	16
CC(C)(C)C(O)C(=O)CCc1ccccc1 + C → CC(O)C(C)(C)C + O=CCCc1ccccc1	43	25
CC(C)(C)C(O)C(=O)CCc1ccccc1 + ClCl → CC(C)(C)C(O)C(=O)CCc1ccc(Cl)cc1 + Cl	-123	-120
CC(C)(C)C(O)C(=O)CCc1ccccc1 + C → CCC(=O)C(O)C(C)(C)C + Cc1ccccc1	15	-2